Effects of one substituent (calculated, isolated molecules)

Length of the C-C bond

| substituent | molecule | length of the C-C bond (Å) |
| --- | --- | --- |
| H | Cc1cccc(S(C)(=O)=O)c1 | 1.502 |
| trimethylsilyl | C[Si](C)(C)Cc1cccc(S(C)(=O)=O)c1 | 1.497 |
| allyl | C=CCCc1cccc(S(C)(=O)=O)c1 | 1.502 |
| ethyl | CCCc1cccc(S(C)(=O)=O)c1 | 1.502 |
| 2-oxopropyl | CC(=O)CCc1cccc(S(C)(=O)=O)c1 | 1.506 |
| chloromethyl | CS(=O)(=O)c1cccc(CCCl)c1 | 1.503 |

Length of the C=S bond

| substituent | molecule | length of the C=S bond (Å) |
| --- | --- | --- |
| 4-methylphenyl | Cc1ccc(NC(N)=S)cc1 | 1.662 |
| hydroxymethyl | NC(=S)NCO | 1.664 |
| amino | NNC(N)=S | 1.663 |
| carboxy | NC(=S)NC(=O)O | 1.651 |
| trifluoromethyl | NC(=S)NC(F)(F)F | 1.648 |
| mercapto | NC(=S)NS | 1.657 |
| dimethylphosphino | CP(C)NC(N)=S | 1.662 |
| cyano | N#CNC(N)=S | 1.644 |
| formyl | NC(=S)NC=O | 1.651 |
| 2-hydroxyethyl | NC(=S)NCCO | 1.665 |
| phenyl | NC(=S)Nc1ccccc1 | 1.662 |
| carbamoyl | NC(=O)NC(N)=S | 1.657 |
| 4-aminophenyl | NC(=S)Nc1ccc(N)cc1 | 1.664 |
| acetamido | CC(=O)NNC(N)=S | 1.656 |
| propynyl | CC#CNC(N)=S | 1.655 |
| 4-methoxyphenyl | COc1ccc(NC(N)=S)cc1 | 1.664 |
| fluoromethyl | NC(=S)NCF | 1.652 |
| silyl | NC(=S)N[SiH3] | 1.661 |
| tert-butyl | CC(C)(C)NC(N)=S | 1.663 |
| isopropenyl | C=C(C)NC(N)=S | 1.661 |

| substituent | molecule | length of the C=S bond (Å) |
| --- | --- | --- |
| H | NC(=S)NCF | 1.652 |
| 4-cyanophenyl | N#Cc1ccc(NC(=S)NCF)cc1 | 1.649 |
| formyl | O=CNC(=S)NCF | 1.646 |
| dimethylamino | CN(C)NC(=S)NCF | 1.657 |
| vinyl | C=CNC(=S)NCF | 1.653 |
| ethyl | CCNC(=S)NCF | 1.660 |
| propargyl | C#CCNC(=S)NCF | 1.656 |